Enthalpies of homolysis (calculated, gas phase, 298.15 K, some bonds left out, ±0.5 kcal/mol)

**C#Cc1ccc2ccc(C#N)cc2n1**

bond: radicals formed, enthalpy of homolysis (kcal/mol)
- C-H: [C]#Cc1ccc2ccc(C#N)cc2n1 + [H] (hydrogen atom), 133.7
- C-C: C#Cc1ccc2cc[c]cc2n1 + [C]#N, 132.9
- C-C: [C]#C + N#Cc1ccc2cc[c]nc2c1, 132.3
- C-H: C#Cc1ccc2ccc(C#N)[c]c2n1 + [H] (hydrogen atom), 117.0
- C-H: C#Cc1ccc2c[c]c(C#N)cc2n1 + [H] (hydrogen atom), 115.0
- C-H: C#Cc1[c]cc2ccc(C#N)cc2n1 + [H] (hydrogen atom), 114.3
- C-H: C#Cc1ccc2[c]cc(C#N)cc2n1 + [H] (hydrogen atom), 113.6
- C-H: C#Cc1c[c]c2ccc(C#N)cc2n1 + [H] (hydrogen atom), 113.1

**CCCC(O)(C#N)S(C)(=O)=O**

- C-C: CCC[C](O)S(C)(=O)=O + [C]#N, 106.3
- C-H: [CH2]S(=O)(=O)C(O)(C#N)CCC + [H] (hydrogen atom), 105.3
- C-H: [CH2]CCC(O)(C#N)S(C)(=O)=O + [H] (hydrogen atom), 101.8
- C-H: CC[CH]C(O)(C#N)S(C)(=O)=O + [H] (hydrogen atom), 99.8
- C-H: C[CH]CC(O)(C#N)S(C)(=O)=O + [H] (hydrogen atom), 99.1
- C-C: [CH2]C (ethyl radical) + [CH2]C(O)(C#N)S(C)(=O)=O, 91.6
- C-C: [CH3] (methyl radical) + [CH2]CC(O)(C#N)S(C)(=O)=O, 90.4
- C-O: CCC[C](C#N)S(C)(=O)=O + [OH] (hydroxyl radical), 87.1
- C-C: [CH2]CC + CS(=O)(=O)[C](O)C#N, 80.6
- C-S: CCCC(O)(C#N)[S](=O)=O + [CH3] (methyl radical), 72.8
- C-S: CCC[C](O)C#N + C[S](=O)=O, 55.4

**COCOC(=O)C(O)Br**

- O-H: COCOC(=O)C([O])Br + [H] (hydrogen atom), 111.5
- C-O: COC[O] + O=[C]C(O)Br, 99.6
- C-H: CO[CH]OC(=O)C(O)Br + [H] (hydrogen atom), 99.0
- C-H: [CH2]OCOC(=O)C(O)Br + [H] (hydrogen atom), 98.5
- C-O: COCOC(=O)[CH]Br + [OH] (hydroxyl radical), 92.5
- C-O: C[O] (methoxy radical) + [CH2]OC(=O)C(O)Br, 90.4
- C-H: COCOC(=O)[C](O)Br + [H] (hydrogen atom), 88.8
- C-C: COCO[C]=O + O[CH]Br, 88.4
- C-O: [CH3] (methyl radical) + [O]COC(=O)C(O)Br, 84.1
- C-Br: COCOC(=O)[CH]O + [Br] (bromine atom), 56.1

**C=CC=CC(=O)C1CCC1**

- C-C: [CH]=C (vinyl radical) + [CH]=CC(=O)C1CCC1, 116.4
- C-H: [CH]=CC=CC(=O)C1CCC1 + [H] (hydrogen atom), 112.3
- C-H: C=CC=[C]C(=O)C1CCC1 + [H] (hydrogen atom), 111.0
- C-H: C=C[C]=CC(=O)C1CCC1 + [H] (hydrogen atom), 101.0
- C-H: C=CC=CC(=O)C1[CH]CC1 + [H] (hydrogen atom), 100.2
- C-H: C=CC=CC(=O)C1C[CH]C1 + [H] (hydrogen atom), 100.1
- C-H: C=[C]C=CC(=O)C1CCC1 + [H] (hydrogen atom), 97.6
- C-C: [CH]=CC=C + O=[C]C1CCC1, 97.5
- C-H: C=CC=CC(=O)[C]1CCC1 + [H] (hydrogen atom), 90.1
- C-C: C=CC=C[C]=O + [CH]1CCC1, 84.6

**ClC1CCN(Cl)C1**

- C-H: ClC1[CH]CN(Cl)C1 + [H] (hydrogen atom), 97.9
- C-H: Cl[C]1CCN(Cl)C1 + [H] (hydrogen atom), 96.0
- C-Cl: [Cl] (chlorine atom) + ClN1C[CH]CC1, 82.2
- Cl-N: ClC1CC[N]C1 + [Cl] (chlorine atom), 54.2

**O=C(NC[N+](=O)[O-])C(CCO)C(F)(F)F**

- C-F: O=C(NC[N+](=O)[O-])C(CCO)[C](F)F + [F] (fluorine atom), 125.7
- N-H: O=C([N]C[N+](=O)[O-])C(CCO)C(F)(F)F + [H] (hydrogen atom), 112.9
- O-H: [O]CCC(C(=O)NC[N+](=O)[O-])C(F)(F)F + [H] (hydrogen atom), 106.1
- C-H: O=C(NC[N+](=O)[O-])C([CH]CO)C(F)(F)F + [H] (hydrogen atom), 100.7
- C-N: [NH]C(=O)C(CCO)C(F)(F)F + [CH2][N+](=O)[O-], 99.1
- C-N: O=[C]C(CCO)C(F)(F)F + [NH]C[N+](=O)[O-], 97.7
- C-H: O=C(NC[N+](=O)[O-])[C](CCO)C(F)(F)F + [H] (hydrogen atom), 96.2
- C-O: [CH2]CC(C(=O)NC[N+](=O)[O-])C(F)(F)F + [OH] (hydroxyl radical), 95.9
- C-H: O=C(NC[N+](=O)[O-])C(C[CH]O)C(F)(F)F + [H] (hydrogen atom), 94.5
- C-C: O=C([CH]CCO)NC[N+](=O)[O-] + F[C](F)F, 92.0
- C-C: O=C([CH]C(F)(F)F)NC[N+](=O)[O-] + [CH2]CO, 91.3
- C-H: O=C(N[CH][N+](=O)[O-])C(CCO)C(F)(F)F + [H] (hydrogen atom), 89.8
- C-C: O=[C]NC[N+](=O)[O-] + OCC[CH]C(F)(F)F, 89.5
- C-C: [CH2]C(C(=O)NC[N+](=O)[O-])C(F)(F)F + [CH2]O, 89.2
- C-N: [CH2]NC(=O)C(CCO)C(F)(F)F + O=[N+][O-], 54.2

**CC(=O)OCS(=O)(=O)NCC#N**

- C-C: [CH2]NS(=O)(=O)COC(C)=O + [C]#N, 112.4
- N-H: CC(=O)OCS(=O)(=O)[N]CC#N + [H] (hydrogen atom), 106.1
- C-O: C[C]=O (acetyl radical) + N#CCNS(=O)(=O)C[O], 101.2
- C-H: [CH2]C(=O)OCS(=O)(=O)NCC#N + [H] (hydrogen atom), 98.9
- C-C: [CH3] (methyl radical) + N#CCNS(=O)(=O)CO[C]=O, 98.8
- C-H: CC(=O)O[CH]S(=O)(=O)NCC#N + [H] (hydrogen atom), 98.6
- C-O: CC([O])=O + [CH2]S(=O)(=O)NCC#N, 88.2
- C-H: CC(=O)OCS(=O)(=O)N[CH]C#N + [H] (hydrogen atom), 87.9
- C-N: CC(=O)OCS([NH])(=O)=O + [CH2]C#N, 81.1
- N-S: CC(=O)OC[S](=O)=O + N#CC[NH], 75.6
- C-S: [CH2]OC(C)=O + N#CCN[S](=O)=O, 72.6

**NC(=O)COc1ccccc1**

- N-H: [NH]C(=O)COc1ccccc1 + [H] (hydrogen atom), 115.5
- C-H: NC(=O)COc1cc[c]cc1 + [H] (hydrogen atom), 113.8
- C-H: NC(=O)COc1[c]cccc1 + [H] (hydrogen atom), 112.9
- C-H: NC(=O)COc1c[c]ccc1 + [H] (hydrogen atom), 112.7
- C-N: [NH2] (amino radical) + O=[C]COc1ccccc1, 101.6
- C-O: NC(=O)C[O] + [c]1ccccc1 (phenyl radical), 100.8
- C-H: NC(=O)[CH]Oc1ccccc1 + [H] (hydrogen atom), 90.6
- C-C: N[C]=O + [CH2]Oc1ccccc1, 85.3
- C-O: [CH2]C(N)=O + [O]c1ccccc1 (phenoxy radical), 63.6